Computed conformers (isolated molecules, atoms numbered as in the SMILES, hydrogens last, from a machine-learned potential, ±0.1 kcal/mol)

N#CC[C@@H]1CN1c1ccco1

conformer: shape, ΔE (kcal/mol)
- 1: C2-C3-C4-C5 -88°; C5-N6-C7-C8 -148°, 0.00
- 2: C2-C3-C4-C5 -89°; C5-N6-C7-C8 104°, 0.11
- 3: C2-C3-C4-C5 152°; C5-N6-C7-C8 -147°, 0.37
- 4: C2-C3-C4-C5 -87°; C5-N6-C7-C8 37°, 0.66

C1CC[C@@]23CCCC[C@H]2NCO[C@H]3C1

- 1: C5 on C4 axial; C9 on C4 equatorial; O12 on C13 axial; C3 on C4 axial; C13 on C4 equatorial; N10 on C9 equatorial; C3 on C4 axial; C5 on C4 equatorial; C8 on C9 equatorial; C14 on C13 equatorial, 0.00
- 2: differs in other angles, 4.99

C1CC[C@@]23CCCC[C@H]2OCN[C@@H]3C1

- 1: differs in other angles, 0.00
- 2: differs in other angles, 0.58
- 3: differs in other angles, 6.79